Computed positions (pm), relaxed molecules. Atoms in the order of the SMILES, hydrogens last

**CC#CN[C@@H](C(=O)O)c1ccc(N)cc1**

atom x y z
C1 -151.2 -281.6 -270.7
C2 -163.7 -145.9 -218.1
C3 -175.3 -34.5 -173.3
N4 -183.1 93.5 -129.0
C5 -57.2 154.0 -86.9
C6 -91.0 288.5 -26.8
O7 -195.0 314.4 28.0
O8 10.7 375.3 -37.2
C9 22.0 73.3 13.8
C10 -25.9 53.3 143.3
C11 44.8 -24.1 234.0
C12 165.8 -83.8 197.2
N13 233.7 -166.6 286.6
C14 213.5 -64.5 67.6
C15 142.1 13.3 -22.6
H16 -221.2 -348.5 -220.8
H17 -170.9 -285.3 -377.7
H18 -50.8 -320.0 -253.1
H19 -257.1 110.6 -62.4
H20 4.8 170.1 -175.1
H21 -16.9 455.5 9.1
H22 -119.4 98.6 173.7
H23 6.2 -39.1 334.0
H24 332.3 -175.4 268.3
H25 215.9 -146.9 383.6
H26 306.3 -111.2 37.3
H27 180.3 26.8 -122.9

Bonds of each atom but hydrogen, with their lengths:
C1: C2 146.1, H16 108.9, H17 108.9, H18 108.9
C2: C1 146.1, C3 120.6
C3: C2 120.6, N4 135.7
N4: C3 135.7, C5 145.9, H19 101.0
C5: N4 145.9, C6 151.1, C9 151.4, H20 109.0
C6: C5 151.1, O7 120.4, O8 134.1
O7: C6 120.4
O8: C6 134.1, H21 96.6
C9: C5 151.4, C10 139.5, C15 139.1
C10: C9 139.5, C11 138.6, H22 108.3
C11: C10 138.6, C12 139.9, H23 108.2
C12: C11 139.9, N13 139.5, C14 139.4
N13: C12 139.5, H24 100.7, H25 100.6
C14: C12 139.4, C15 138.9, H26 108.2
C15: C9 139.1, C14 138.9, H27 108.2

Angles: C1–C2–C3 179°, C2–C3–N4 176°, C3–N4–C5 116°, N4–C5–C6 107°, N4–C5–C9 115°, C6–C5–C9 109°, C5–C6–O7 124°, C5–C6–O8 112°, O7–C6–O8 123°, C5–C9–C10 121°, C5–C9–C15 120°, C10–C9–C15 119°, C9–C10–C11 121°, C10–C11–C12 120°, C11–C12–N13 120°, C11–C12–C14 119°, N13–C12–C14 121°, C12–C14–C15 120°, C9–C15–C14 121°

C5 [C@@H]: H20, C6, C9 clockwise seen from N4

**CC#Cc1cc(-c2cccs2)on1**

atom x y z
C1 125.8 -115.5 510.1
C2 101.0 -65.5 375.6
C3 80.9 -22.5 264.6
C4 54.7 23.6 132.6
C5 -9.2 -47.5 27.4
C6 -8.8 40.8 -75.8
C7 -57.1 35.1 -211.8
C8 -50.9 133.7 -307.0
C9 -108.6 93.5 -430.2
C10 -157.2 -34.1 -426.1
S11 -133.4 -106.4 -272.9
O12 50.1 155.8 -37.3
N13 90.3 144.8 95.2
H14 92.7 -218.7 519.4
H15 72.3 -55.5 583.5
H16 232.0 -111.2 533.5
H17 -48.4 -147.5 29.8
H18 -6.6 230.2 -288.2
H19 -113.8 156.3 -517.8
H20 -205.7 -89.4 -504.5

Bonds of each atom but hydrogen, with their lengths:
C1: C2 145.6, H14 108.8, H15 108.9, H16 108.8
C2: C1 145.6, C3 120.7
C3: C2 120.7, C4 142.3
C4: C3 142.3, C5 142.1, N13 131.7
C5: C4 142.1, C6 135.8, H17 107.4
C6: C5 135.8, C7 144.4, O12 134.8
C7: C6 144.4, C8 137.2, S11 172.0
C8: C7 137.2, C9 141.9, H18 107.8
C9: C8 141.9, C10 136.6, H19 107.9
C10: C9 136.6, S11 171.1, H20 107.5
S11: C7 172.0, C10 171.1
O12: C6 134.8, N13 138.9
N13: C4 131.7, O12 138.9

Angles: C1–C2–C3 179°, C2–C3–C4 178°, C3–C4–C5 127°, C3–C4–N13 121°, C5–C4–N13 112°, C4–C5–C6 104°, C5–C6–C7 134°, C5–C6–O12 110°, C7–C6–O12 117°, C6–C7–C8 128°, C6–C7–S11 121°, C8–C7–S11 111°, C7–C8–C9 112°, C8–C9–C10 113°, C9–C10–S11 112°, C7–S11–C10 92°, C6–O12–N13 109°, C4–N13–O12 105°

**C[Si](C)(C)/C(O)=C/C(=O)CCN**

atom x y z
C1 -282.8 -54.9 123.9
Si2 -115.5 -93.7 196.5
C3 -88.4 -277.4 209.2
C4 -92.9 -12.0 362.3
C5 17.6 -25.3 80.7
O6 142.6 -45.3 124.9
C7 -7.2 37.9 -37.4
C8 99.6 86.2 -122.6
O9 218.6 72.9 -91.1
C10 61.6 154.6 -251.6
C11 180.4 187.0 -340.1
N12 242.9 63.5 -386.8
H13 -295.6 -101.2 26.1
H14 -297.8 52.6 113.1
H15 -361.7 -93.0 189.1
H16 12.4 -298.5 245.3
H17 -159.4 -322.7 278.6
H18 -100.2 -325.7 112.3
H19 -163.5 -52.1 435.1
H20 -108.6 95.8 356.0
H21 8.1 -29.2 399.9
H22 202.9 -6.8 56.9
H23 -109.5 51.7 -69.4
H24 -8.4 90.0 -305.1
H25 6.8 245.6 -225.0
H26 248.9 252.4 -285.4
H27 144.6 242.0 -427.1
H28 293.2 21.4 -309.7
H29 311.2 83.9 -458.4

Bonds of each atom but hydrogen, with their lengths:
C1: Si2 186.5, H13 109.0, H14 109.1, H15 109.2
Si2: C1 186.5, C3 186.1, C4 186.2, C5 189.2
C3: Si2 186.1, H16 109.1, H17 109.1, H18 108.9
C4: Si2 186.2, H19 109.1, H20 109.1, H21 109.1
C5: Si2 189.2, O6 134.1, C7 136.2
O6: C5 134.1, H22 98.7
C7: C5 136.2, C8 144.9, H23 108.1
C8: C7 144.9, O9 123.8, C10 150.9
O9: C8 123.8
C10: C8 150.9, C11 151.6, H24 109.2, H25 109.5
C11: C10 151.6, N12 146.1, H26 109.4, H27 109.0
N12: C11 146.1, H28 101.2, H29 101.0

Angles: C1–Si2–C3 111°, C1–Si2–C4 111°, C1–Si2–C5 109°, C3–Si2–C4 111°, C3–Si2–C5 107°, C4–Si2–C5 108°, Si2–C5–O6 114°, Si2–C5–C7 125°, O6–C5–C7 122°, C5–C7–C8 122°, C7–C8–O9 122°, C7–C8–C10 118°, O9–C8–C10 121°, C8–C10–C11 113°, C10–C11–N12 110°

C5=C7 E: Si2 and C8 on opposite sides

**CS(=O)(=O)N[C@@H](C(=O)O)S(C)(=O)=O**

atom x y z
C1 -262.5 -115.9 120.2
S2 -95.2 -166.1 138.4
O3 -34.9 -84.7 239.5
O4 -91.6 -308.4 145.2
N5 -25.4 -125.0 -5.5
C6 67.3 -16.6 -12.6
C7 189.4 -59.7 -91.6
O8 199.5 -165.8 -146.0
O9 283.8 35.4 -92.3
S10 -15.0 124.8 -96.0
C11 78.1 265.7 -45.6
O12 -0.9 106.7 -237.3
O13 -145.0 134.8 -36.6
H14 -264.5 -9.3 100.5
H15 -311.9 -140.5 213.9
H16 -306.0 -171.8 37.9
H17 1.4 -205.6 -60.8
H18 95.9 18.2 86.8
H19 356.2 2.8 -147.4
H20 180.5 255.6 -79.6
H21 71.7 275.1 62.5
H22 29.3 350.3 -93.7

Bonds of each atom but hydrogen, with their lengths:
C1: S2 175.6, H14 108.4, H15 108.7, H16 108.6
S2: C1 175.6, O3 143.1, O4 142.5, N5 165.1
O3: S2 143.1
O4: S2 142.5
N5: S2 165.1, C6 142.8, H17 101.4
C6: N5 142.8, C7 151.7, S10 183.6, H18 109.1
C7: C6 151.7, O8 119.7, O9 134.0
O8: C7 119.7
O9: C7 134.0, H19 96.6
S10: C6 183.6, C11 176.2, O12 143.2, O13 143.3
C11: S10 176.2, H20 108.4, H21 108.7, H22 108.9
O12: S10 143.2
O13: S10 143.3

Angles: C1–S2–O3 108°, C1–S2–O4 108°, C1–S2–N5 104°, O3–S2–O4 122°, O3–S2–N5 107°, O4–S2–N5 106°, S2–N5–C6 120°, N5–C6–C7 109°, N5–C6–S10 108°, C7–C6–S10 110°, C6–C7–O8 124°, C6–C7–O9 112°, O8–C7–O9 125°, C6–S10–C11 104°, C6–S10–O12 108°, C6–S10–O13 106°, C11–S10–O12 109°, C11–S10–O13 108°, O12–S10–O13 120°

C6 [C@@H]: H18, C7, S10 clockwise seen from N5